# Calculated reaction enthalpies from bond strengths (isolated molecules, 298.15 K, bond dissociation enthalpies in kcal/mol, ±0.5 kcal/mol)

CP(C)c1nnsn1 + Br → Brc1nnsn1 + CPC; broken C-P in CP(C)c1nnsn1 91.5, Br-H in Br 87.2; formed C-Br in Brc1nnsn1 81.8, P-H in CPC 80.1; ΔH 178.7 - 161.9 = 16.8 kcal/mol

NCCC(O)CC(N)=O + CCl → CN + NC(=O)CC(O)CCCl; broken N-C in NCCC(O)CC(N)=O 88.1, C-Cl in CCl 83.6; formed N-C in CN 84.2, C-Cl in NC(=O)CC(O)CCCl 84.3; ΔH 171.7 - 168.5 = 3.2 kcal/mol

NC(=O)CC(=O)CBr + ClCl → ClCBr + NC(=O)CC(=O)Cl; broken C-C in NC(=O)CC(=O)CBr 82.1, Cl-Cl in ClCl 57.8; formed C-Cl in ClCBr 79.5, C-Cl in NC(=O)CC(=O)Cl 83.7; ΔH 139.9 - 163.2 = -23.3 kcal/mol